Computed conformers (isolated molecules, atoms numbered as in the SMILES, hydrogens last, machine-learned potential, ±0.4 kJ/mol)

COC(=O)C/C=C\S:

conformer  shape                                                                   relative energy (kJ/mol)
1          C1-O2-C3-O4 2°; O2-C3-C5-C6 87°; C3-C5-C6-C7 81°; C6-C7-S8-H16 -24°     0.00
2          C1-O2-C3-O4 0°; O2-C3-C5-C6 178°; C3-C5-C6-C7 -165°; C6-C7-S8-H16 170°  2.10
3          C1-O2-C3-O4 0°; O2-C3-C5-C6 176°; C3-C5-C6-C7 -151°; C6-C7-S8-H16 158°  2.11
4          C1-O2-C3-O4 2°; O2-C3-C5-C6 87°; C3-C5-C6-C7 -93°; C6-C7-S8-H16 25°     3.09

COC(=O)C/C=C/SC:

conformer  shape                                                                    relative energy (kJ/mol)
1          C1-O2-C3-O4 1°; O2-C3-C5-C6 -163°; C3-C5-C6-C7 130°; C6-C7-S8-C9 142°    0.00
2          C1-O2-C3-O4 0°; O2-C3-C5-C6 -172°; C3-C5-C6-C7 130°; C6-C7-S8-C9 143°    0.06
3          C1-O2-C3-O4 1°; O2-C3-C5-C6 -156°; C3-C5-C6-C7 125°; C6-C7-S8-C9 -144°   0.80
4          C1-O2-C3-O4 1°; O2-C3-C5-C6 -144°; C3-C5-C6-C7 123°; C6-C7-S8-C9 -147°   1.03
5          C1-O2-C3-O4 -1°; O2-C3-C5-C6 -103°; C3-C5-C6-C7 115°; C6-C7-S8-C9 -148°  1.21